**Bond strengths (calculated, isolated molecules, 298.15 K, some bonds left out, ±2 kJ/mol)**

**O=P(O)(O)CC=CCc1ccccc1**

| bond | radicals formed | bond dissociation enthalpy (kJ/mol) |
| --- | --- | --- |
| C-P | O=[P](O)O + [CH2]C=CCc1ccccc1 | 333 |
| C-H | O=P(O)(O)CC=C[CH]c1ccccc1 + [H] | 347 |
| C-H | O=P(O)(O)[CH]C=CCc1ccccc1 + [H] | 370 |
| C-C | [CH2]C=CCP(=O)(O)O + [c]1ccccc1 | 374 |
| C-C | [CH]=CCP(=O)(O)O + [CH2]c1ccccc1 | 382 |
| C-C | [CH2]P(=O)(O)O + [CH]=CCc1ccccc1 | 433 |
| C-H | O=P(O)(O)CC=[C]Cc1ccccc1 + [H] | 457 |
| C-H | O=P(O)(O)C[C]=CCc1ccccc1 + [H] | 458 |
| C-H | O=P(O)(O)CC=CCc1c[c]ccc1 + [H] | 471 |
| C-H | O=P(O)(O)CC=CCc1[c]cccc1 + [H] | 472 |
| C-H | O=P(O)(O)CC=CCc1cc[c]cc1 + [H] | 473 |
| O-H | [O]P(=O)(O)CC=CCc1ccccc1 + [H] | 487 |
| O-P | O=[P](O)CC=CCc1ccccc1 + [OH] | 510 |

**COC(C)CBr**

| bond | radicals formed | bond dissociation enthalpy (kJ/mol) |
| --- | --- | --- |
| C-Br | [CH2]C(C)OC + [Br] | 301 |
| C-C | CO[CH]CBr + [CH3] | 342 |
| C-O | C[O] + C[CH]CBr | 344 |
| C-O | [CH3] + CC([O])CBr | 351 |
| C-C | C[CH]OC + [CH2]Br | 357 |
| C-H | [CH2]OC(C)CBr + [H] | 399 |
| C-H | COC(C)[CH]Br + [H] | 413 |
| C-H | [CH2]C(CBr)OC + [H] | 429 |

**CC(Cc1ccccc1)c1ccccc1**

| bond | radicals formed | bond dissociation enthalpy (kJ/mol) |
| --- | --- | --- |
| C-C | C[CH]c1ccccc1 + [CH2]c1ccccc1 | 274 |
| C-C | [CH3] + [CH](Cc1ccccc1)c1ccccc1 | 329 |
| C-H | C[C](Cc1ccccc1)c1ccccc1 + [H] | 367 |
| C-H | CC([CH]c1ccccc1)c1ccccc1 + [H] | 375 |
| C-H | [CH2]C(Cc1ccccc1)c1ccccc1 + [H] | 424 |
| C-C | C[CH]Cc1ccccc1 + [c]1ccccc1 | 428 |
| C-C | [CH2]C(C)c1ccccc1 + [c]1ccccc1 | 435 |
| C-H | CC(Cc1ccccc1)c1[c]cccc1 + [H] | 468 |
| C-H | CC(Cc1ccccc1)c1c[c]ccc1 + [H] | 470 |
| C-H | CC(Cc1[c]cccc1)c1ccccc1 + [H] | 470 |
| C-H | CC(Cc1c[c]ccc1)c1ccccc1 + [H] | 470 |
| C-H | CC(Cc1cc[c]cc1)c1ccccc1 + [H] | 472 |
| C-H | CC(Cc1ccccc1)c1cc[c]cc1 + [H] | 472 |